## Tautomers, calculated (gas phase, 298.15 K, ±2 kJ/mol)

| tautomer A | tautomer B | ΔH (A to B) (kJ/mol) | ΔG (A to B) (kJ/mol) |
| --- | --- | --- | --- |
| OC(=CC1CCC1)c1ccco1 | O=C(CC1CCC1)c1ccco1 | -46 | -45 |
| C=CCOC=COC(=C)O | C=CCOC=COC(C)=O | -108 | -111 |
| O=NC(Cl)c1ccccc1C=NO | ON=Cc1ccccc1C(Cl)=NO | -81 | -79 |
| O=NCc1ccccc1C(Cl)N=O | ON=Cc1ccccc1C(Cl)=NO | -151 | -148 |
| O=NCc1ccccc1C(Cl)=NO | ON=Cc1ccccc1C(Cl)=NO | -71 | -70 |